Computed bonds broken and formed (gas phase, 298.15 K, bond dissociation enthalpies in kJ/mol, from a machine-learned potential, ±2 kJ/mol)

C=CC(SC=CF)c1ccco1 + hydrogen chloride (Cl) -> C=CC(SC=CF)c1cc(Cl)co1 + hydrogen ([H][H]); broken C-H in C=CC(SC=CF)c1ccco1 502.2, Cl-H in hydrogen chloride (Cl) 431.1; formed C-Cl in C=CC(SC=CF)c1cc(Cl)co1 421.0, H-H in hydrogen ([H][H]) 435.4; ΔH 933.3 - 856.4 = 76.9 kJ/mol